# Conformers, calculated (isolated molecules, atoms numbered as in the SMILES, hydrogens last, machine-learned potential, ±0.004 eV)

## CC#C[C@@H]1C=C[C@H](CC(C)=O)C=C1

conformer: shape | energy above the lowest (eV)
1: C6-C7-C8-C9 67°; C7-C8-C9-C10 -165° | 0.000
2: C6-C7-C8-C9 66°; C7-C8-C9-C10 -166° | 0.000
3: C6-C7-C8-C9 67°; C7-C8-C9-C10 -166° | 0.001
4: C6-C7-C8-C9 -49°; C7-C8-C9-C10 -65° | 0.051
5: C6-C7-C8-C9 176°; C7-C8-C9-C10 -56° | 0.077

## CC#C[C@@H]1C=C[C@@H](CC(C)=O)C=C1

1: C6-C7-C8-C9 -168°; C7-C8-C9-C10 -168° | 0.000
2: C6-C7-C8-C9 -67°; C7-C8-C9-C10 166° | 0.000
3: C6-C7-C8-C9 -67°; C7-C8-C9-C10 168° | 0.000
4: C6-C7-C8-C9 -64°; C7-C8-C9-C10 -81° | 0.073
5: C6-C7-C8-C9 79°; C7-C8-C9-C10 -64° | 0.078

## O=C(c1ccsc1)[C@]1(F)N[C@H](/N=N/c2ccc[nH]2)CCCO1

1: O1-C2-C3-C4 3°; O1-C2-C8-F9 113°; N10-C11-N12-N13 157°; N12-N13-C14-C15 -1° | 0.000
2: O1-C2-C3-C4 5°; O1-C2-C8-F9 109°; N10-C11-N12-N13 155°; N12-N13-C14-C15 179° | 0.029
3: O1-C2-C3-C4 -11°; O1-C2-C8-F9 -127°; N10-C11-N12-N13 156°; N12-N13-C14-C15 -3° | 0.067
4: O1-C2-C3-C4 168°; O1-C2-C8-F9 -125°; N10-C11-N12-N13 162°; N12-N13-C14-C15 -1° | 0.098

## O=C(c1ccsc1)[C@]1(F)N[C@@H](/N=N/c2ccc[nH]2)CCCO1

1: O1-C2-C3-C4 3°; O1-C2-C8-F9 120°; N10-C11-N12-N13 -7°; N12-N13-C14-C15 -180° | 0.000
2: O1-C2-C3-C4 -5°; O1-C2-C8-F9 -143°; N10-C11-N12-N13 -12°; N12-N13-C14-C15 178°; hydrogen bond N10-H···N13 2.02 Å | 0.078
3: O1-C2-C3-C4 3°; O1-C2-C8-F9 117°; N10-C11-N12-N13 -135°; N12-N13-C14-C15 -180° | 0.119
4: O1-C2-C3-C4 2°; O1-C2-C8-F9 117°; N10-C11-N12-N13 -125°; N12-N13-C14-C15 -179° | 0.119
5: O1-C2-C3-C4 -176°; O1-C2-C8-F9 118°; N10-C11-N12-N13 -129°; N12-N13-C14-C15 -180° | 0.139

## CC(C)[C@H]1C[C@H](S)N(C(=O)O)C[C@H]1S(N)(=O)=O

1: C1-C2-C4-C5 -50°; C5-C6-S7-H29 -39°; C6-N8-C9-O10 169°; N8-C9-O11-H30 179°; C12-C13-S14-N15 -46°; hydrogen bond N15-H···O10 2.04 Å | 0.000
2: C1-C2-C4-C5 87°; C5-C6-S7-H29 170°; C6-N8-C9-O10 -9°; N8-C9-O11-H30 178°; C12-C13-S14-N15 -50° | 0.042
3: C1-C2-C4-C5 -36°; C5-C6-S7-H29 167°; C6-N8-C9-O10 8°; N8-C9-O11-H30 -177°; C12-C13-S14-N15 -159° | 0.116
4: C1-C2-C4-C5 173°; C5-C6-S7-H29 172°; C6-N8-C9-O10 -8°; N8-C9-O11-H30 -23°; C12-C13-S14-N15 -143°; hydrogen bond O11-H···O17 1.97 Å | 0.156
5: C1-C2-C4-C5 171°; C5-C6-S7-H29 61°; C6-N8-C9-O10 8°; N8-C9-O11-H30 -177°; C12-C13-S14-N15 -153° | 0.161

## CC(C)[C@H]1C[C@H](S)N(C(=O)O)C[C@@H]1S(N)(=O)=O

1: C1-C2-C4-C5 63°; C5-C6-S7-H29 165°; C6-N8-C9-O10 10°; N8-C9-O11-H30 -178°; C12-C13-S14-N15 -77° | 0.000
2: C1-C2-C4-C5 -62°; C5-C6-S7-H29 165°; C6-N8-C9-O10 10°; N8-C9-O11-H30 -178°; C12-C13-S14-N15 45° | 0.059
3: C1-C2-C4-C5 58°; C5-C6-S7-H29 170°; C6-N8-C9-O10 0°; N8-C9-O11-H30 180°; C12-C13-S14-N15 -68° | 0.075
4: C1-C2-C4-C5 63°; C5-C6-S7-H29 -49°; C6-N8-C9-O10 11°; N8-C9-O11-H30 -178°; C12-C13-S14-N15 156° | 0.084
5: C1-C2-C4-C5 61°; C5-C6-S7-H29 61°; C6-N8-C9-O10 6°; N8-C9-O11-H30 -179°; C12-C13-S14-N15 49° | 0.107